A distorted molecule, calculated positions (Å) and forces (kcal/mol/Å, ±0.2). Atoms in the order of the SMILES, hydrogens last

CC#C/C=C/C=C\C=C/C1CCC1:

Energy above the relaxed shape: 37.2 kcal/mol

atom x y z Fx Fy Fz
C1 2.958 -2.091 5.980 43.8 -50.9 60.0
C2 2.877 -1.224 4.901 -31.3 45.4 -60.2
C3 2.594 -0.497 3.965 6.9 12.1 -28.2
C4 2.429 0.342 2.758 17.8 -21.5 43.7
C5 1.508 0.081 1.798 71.4 78.9 24.3
C6 1.378 1.036 0.769 -63.8 0.3 -87.3
C7 0.437 0.874 -0.295 55.4 4.9 67.2
C8 -0.455 -0.217 -0.439 -2.3 -22.9 3.4
C9 -1.320 -0.365 -1.455 -30.7 -54.6 29.1
C10 -1.641 0.478 -2.546 80.7 75.2 -82.9
C11 -1.581 -0.087 -4.054 -47.6 20.9 31.4
C12 -2.795 0.873 -4.452 54.0 2.4 73.9
C13 -3.032 0.932 -2.829 -34.5 56.2 -29.8
H14 2.023 -2.614 6.292 16.6 14.4 -7.2
H15 3.751 -2.859 5.755 -21.5 6.4 3.1
H16 3.447 -1.562 6.830 -18.0 -7.4 -3.9
H17 3.133 1.190 2.687 -14.2 -10.6 -1.6
H18 0.901 -0.700 1.934 -52.1 -64.6 2.3
H19 1.952 1.965 0.719 2.0 -12.5 9.1
H20 0.399 1.622 -1.033 0.1 20.7 -15.9
H21 -0.429 -1.045 0.275 1.7 10.4 -2.8
H22 -1.993 -1.266 -1.412 17.7 15.8 1.1
H23 -0.829 1.410 -2.647 -52.7 -44.7 14.0
H24 -2.012 -1.060 -3.989 6.0 -24.9 -8.7
H25 -0.666 0.015 -4.576 18.3 -6.4 -11.3
H26 -2.365 1.813 -4.825 -12.8 -3.7 2.9
H27 -3.563 0.482 -5.055 -18.3 -9.2 -16.4
H28 -3.816 0.269 -2.474 2.3 -8.2 -3.7
H29 -3.298 1.956 -2.448 5.1 -22.0 -5.6

Bond to hydrogen, length, relaxed length, force on H away from its neighbour:
C1–H14 1.116 1.088 -22.7
C1–H15 1.127 1.089 -20.1
C1–H16 1.114 1.088 -14.4
C4–H17 1.104 1.084 -17.1
C5–H18 0.998 1.083 82.5
C6–H19 1.093 1.084 -10.0
C7–H20 1.051 1.082 25.9
C8–H21 1.094 1.082 -9.7
C9–H22 1.125 1.086 -23.2
C10–H23 1.240 1.090 -69.2
C11–H24 1.066 1.091 19.8
C11–H25 1.058 1.087 20.8
C12–H26 1.099 1.089 -9.2
C12–H27 1.052 1.086 26.2
C13–H28 1.086 1.090 2.1
C13–H29 1.124 1.087 -23.1